**Bonds broken and formed (computed, gas phase, 298.15 K, bond dissociation enthalpies in kJ/mol, ±3 kJ/mol)**

Cc1cccc(NCC=O)c1 + N → Cc1cccc(N)c1 + NCC=O: ΔH 15.7 kJ/mol
  broken: C-N in Cc1cccc(NCC=O)c1 423.1, N-H in N 448.6
  formed: C-N in Cc1cccc(N)c1 434.4, N-H in NCC=O 421.6

Cc1cccc(NCCc2ccccc2)c1 + F → FCCc1ccccc1 + Cc1cccc(N)c1: ΔH 29.9 kJ/mol
  broken: C-N in Cc1cccc(NCCc2ccccc2)c1 313.3, F-H in F 570.3
  formed: C-F in FCCc1ccccc1 474.9, N-H in Cc1cccc(N)c1 378.8

Cc1cccc(NCF)c1 + O → OCF + Cc1cccc(N)c1: ΔH 22.4 kJ/mol
  broken: C-N in Cc1cccc(NCF)c1 336.3, O-H in O 496.4
  formed: C-O in OCF 431.5, N-H in Cc1cccc(N)c1 378.8

Cc1cccc(NCc2ccccc2)c1 + CCl → CNCc1ccccc1 + Cc1cccc(Cl)c1: ΔH 23.9 kJ/mol
  broken: N-C in Cc1cccc(NCc2ccccc2)c1 422.8, C-Cl in CCl 349.7
  formed: N-C in CNCc1ccccc1 343.0, C-Cl in Cc1cccc(Cl)c1 405.6

ClCNc1cccc(Cc2ccccc2)c1 + Br → Brc1cccc(Cc2ccccc2)c1 + NCCl: ΔH 17.7 kJ/mol
  broken: C-N in ClCNc1cccc(Cc2ccccc2)c1 431.2, Br-H in Br 364.7
  formed: C-Br in Brc1cccc(Cc2ccccc2)c1 343.7, N-H in NCCl 434.5